# Computed reaction thermochemistry (gas phase, 298.15 K, ±0.4 to 1.1 kcal/mol)

| reaction | heat of reaction (kcal/mol) |
| --- | --- |
| CC + O=C=CCl -> CC(Cl)=C=O + C | -5.4 |
| O=C=C(Cl)CCl + Cl -> CC(Cl)=C=O + ClCl | 26.2 |
| FC(F)(F)C1NCC1CSC1(Cl)CCCc2nonc2C1 + Cl -> FC(F)(F)C1NCC1CSC1CCCc2nonc2C1 + ClCl | 30.4 |
| O=S(CC1CNC1C(F)(F)F)C1CCCc2nonc2C1 + O -> FC(F)(F)C1NCC1CSC1CCCc2nonc2C1 + OO | 51.2 |
| O=COCCCl + Cl -> CCOC=O + ClCl | 26.5 |
| CC(Cl)OC=O + Cl -> CCOC=O + ClCl | 28.8 |
| Cc1ccc(C2C=C(N(C)C)C2)cc1Cl + Cl -> Cc1ccc(C2C=C(N(C)C)C2)cc1 + ClCl | 30.7 |
| CN(C)C1=CC(c2ccc(CCl)cc2)C1 + Cl -> Cc1ccc(C2C=C(N(C)C)C2)cc1 + ClCl | 27.7 |
| CC(O)c1csc(CO)n1 -> CC(=O)c1csc(CO)n1 + [H][H] | 12.7 |
| CC(=O)c1nc(CO)sc1Cl + Cl -> CC(=O)c1csc(CO)n1 + ClCl | 22.0 |
| O=[N+]([O-])N1CCC(Cl)(CO)CC1 + Cl -> O=[N+]([O-])N1CCC(CO)CC1 + ClCl | 34.4 |
| O=CC1CCN([N+](=O)[O-])CC1 + [H][H] -> O=[N+]([O-])N1CCC(CO)CC1 | -18.5 |
| OC1CCN(Cl)CC1Cl + Cl -> OC1CCN(Cl)CC1 + ClCl | 31.7 |
| O=C1CCN(Cl)CC1 + [H][H] -> OC1CCN(Cl)CC1 | -16.3 |